## Geometry, computed (gas phase, Å, at the energy minimum)

28
C9H16N2S
C -0.81 -0.75 1.00
C 2.08 0.15 0.81
C -1.15 0.10 -1.19
H 1.40 1.11 -0.97
H -0.83 0.19 -2.23
H -2.98 -0.76 0.91
H -0.99 0.06 1.70
N -2.08 -0.99 -1.01
C 0.90 -1.37 -0.74
C 0.99 0.85 0.01
H 0.44 -2.35 -0.73
H -0.26 -1.54 1.52
H 3.06 -1.42 -0.37
H 2.10 -2.03 0.96
H 1.19 -1.15 -1.78
H 1.79 0.10 1.86
H -0.83 3.64 0.12
H 0.09 1.94 1.48
H -2.27 -2.34 0.58
C -0.03 -0.26 -0.24
C 2.14 -1.26 0.19
H 0.05 2.95 -1.25
C -2.15 -1.27 0.43
S -1.94 1.70 -0.68
C -0.45 2.71 -0.31
H 3.03 0.68 0.76
H -2.99 -0.80 -1.42
N 0.51 2.10 0.57

Structure: C1C[C@@H]2NCS[C@@H]3NCC[C@]23C1